## Geometry, calculated (isolated molecules, Å, at the energy minimum)

### NC(=O)[C@H]1C[N@@]1OC(F)(F)F, C4H5F3N2O2

16
NC(=O)[C@H]1C[N@@]1OC(F)(F)F C4H5F3N2O2
C 1.2366 -1.4777 -0.3995
F -0.5551 -0.5990 3.0294
F -0.0593 1.4742 2.7338
F -1.6201 0.5504 1.5665
O 1.3144 1.1357 -1.5985
O 0.5364 0.0911 1.2051
H -0.8938 2.2812 -1.7371
C -0.4204 0.3598 2.1255
C 0.2293 0.6350 -1.4017
N -0.9480 1.2897 -1.5836
H -1.7844 0.9289 -1.1624
H -0.7251 -1.3608 -1.4578
H 1.3713 -2.5425 -0.5039
C 0.0601 -0.8003 -0.9699
H 2.1228 -0.8628 -0.3327
N 0.1353 -1.1030 0.4868

Rotational constants (GHz): 1.851, 0.825, 0.716

### C#CC/C=C/[C@H]1C[C@H]1B(O)O, C8H11BO2

22
C#CC/C=C/[C@H]1C[C@H]1B(O)O C8H11BO2
H -1.9360 2.7786 1.4405
H -0.7650 2.7786 0.1331
H -0.8559 -1.7311 1.1091
C -0.6791 -1.3010 0.1321
H -0.5686 0.6423 -0.8667
H 1.5667 3.9234 3.4712
C -0.7084 0.1710 0.0999
H -1.4747 -1.5511 -1.9087
H 0.6806 -2.9840 -0.2280
C -1.1644 -2.1000 -1.0314
C 0.3176 -2.0937 -0.7276
H 1.5583 -0.0794 -3.0954
B 1.3078 -1.3814 -1.6885
O 2.6478 -1.6600 -1.7217
H 2.9134 -2.3138 -1.0763
C -0.9427 2.4281 1.1504
H -1.0223 0.4601 2.1544
H -1.7165 -3.0050 -0.8292
C -0.8956 0.9257 1.1829
O 0.8464 -0.4415 -2.5636
C 0.8512 3.5027 2.8099
C 0.0397 3.0315 2.0536

Rotational constants (GHz): 1.720, 0.499, 0.439

### C#CC/C=C\[C@H]1C[C@@H]1B(O)O, C8H11BO2

22
C#CC/C=C\[C@H]1C[C@@H]1B(O)O C8H11BO2
O 1.9288 0.6999 -2.4009
H -1.5516 -1.7259 0.2900
H -1.1927 -0.7447 -1.9698
H -1.5482 3.3603 3.8808
H 0.0852 -2.7470 -1.3204
H -1.6982 -0.9092 2.4954
C -0.8477 -0.6131 1.8944
H 1.1120 -0.1510 -0.0270
C 0.1371 0.2993 2.5740
H 2.2813 1.4037 -2.9487
H 0.9383 0.5876 1.8960
B 0.5968 0.5057 -2.6228
H 1.6614 -1.8920 -1.6753
H 0.6055 -0.2259 3.4099
C -1.0665 2.4895 3.5124
O -0.0131 1.2970 -3.5581
C -0.5106 1.5063 3.0919
C -0.7617 -1.0692 0.6419
C 0.2931 -0.7799 -0.3424
C 0.6311 -1.8159 -1.3628
H -0.9460 1.1105 -3.6574
C -0.1343 -0.5860 -1.8012

Rotational constants (GHz): 1.697, 0.495, 0.433

### O=C(COO)NCCO, C4H9NO4

18
O=C(COO)NCCO C4H9NO4
O -2.2543 -1.6680 -0.5465
H -0.6815 2.2259 -0.1461
H -0.7536 -0.6881 1.0969
H 1.4996 0.9902 1.5451
H 1.5370 1.6616 -0.9162
H -2.8194 -2.3426 -0.9402
H -0.2300 -2.0342 -1.9270
H 0.2275 3.1844 1.0266
C 0.4471 1.0739 1.2701
C -0.0157 -2.0569 -0.8602
O 1.3470 2.5145 -0.4987
N -0.0022 -0.1759 0.6689
C 0.2738 2.3045 0.3851
O 1.4146 -0.1853 -1.1113
O -1.1358 -2.4980 -0.1206
H 0.7555 -2.8022 -0.6647
C 0.5255 -0.7009 -0.4427
H -0.1352 1.1969 2.1815

Rotational constants (GHz): 3.091, 0.899, 0.800

### C=C(C)[C@H](CC=O)Cc1ccc(Cl)cc1, C13H15ClO

30
C=C(C)[C@H](CC=O)Cc1ccc(Cl)cc1 C13H15ClO
H 3.2688 3.0834 1.0588
H -3.4472 -2.4566 0.1419
H -3.9128 1.6671 -0.8843
C -3.0464 -1.4542 0.1161
H 3.0304 -1.5743 0.4355
C 2.3553 2.6163 0.6492
C 1.1444 0.5083 -0.0813
H -1.1864 -1.9811 1.0313
Cl -5.3848 -0.7521 -1.0399
C -3.8000 -0.4214 -0.4209
C -2.0384 1.1346 0.0350
C 2.0530 -1.9013 0.0768
H 1.1411 -2.0143 -2.4656
O 1.3825 3.2916 0.4140
C -3.3071 0.8762 -0.4674
H 2.8062 0.6699 1.3324
H -1.6472 2.1439 0.0053
C 2.4478 1.1338 0.4076
C -1.2581 0.1156 0.5833
H 3.2512 0.9906 -0.3235
H 0.4868 -0.2874 -2.5657
C 0.1276 0.4215 1.0742
H 0.7222 1.1789 -0.8321
H 2.1939 -2.8028 -0.5149
C 1.3786 -0.8318 -0.7343
H 1.4635 -2.1647 0.9569
C -1.7777 -1.1760 0.6140
C 0.9835 -1.0560 -1.9893
H 0.4499 -0.3367 1.7910
H 0.1195 1.3789 1.5958

Rotational constants (GHz): 0.961, 0.267, 0.230